**Calculated conformers of CP(C)[C@@H]1[C@@H](C#N)[C@H]([N+](=O)[O-])[C@@]2(Nc3ccccn3)CCC[C@H]12 (isolated molecules, atoms numbered as in the SMILES, hydrogens last, from a machine-learned potential, ±0.1 kcal/mol)**

conformer,shape,relative energy (kcal/mol)
1,C1-P2-C4-C5 -63°; C5-C8-N9-O10 152°; C8-C12-N13-C14 79°; C12-N13-C14-C15 -177°,0.00
2,C1-P2-C4-C5 -62°; C5-C8-N9-O10 -17°; C8-C12-N13-C14 107°; C12-N13-C14-C15 -36°,1.25
3,C1-P2-C4-C5 -56°; C5-C8-N9-O10 -19°; C8-C12-N13-C14 105°; C12-N13-C14-C15 -36°,4.20
4,C1-P2-C4-C5 7°; C5-C8-N9-O10 160°; C8-C12-N13-C14 100°; C12-N13-C14-C15 -30°,4.36